One bond to hydrogen stretched or pressed: computed positions (Å) and forces (eV/Å, ±0.009); atoms in the order of the SMILES, hydrogens last

| molecule | bond | relaxed length (Å) | length (Å) | force on H, away from its neighbour (eV/Å) | energy above the relaxed shape (eV) |
| --- | --- | --- | --- | --- | --- |
| C=CCC[C@@H](C#N)CN | C5–H17 | 1.092 | 1.311 | -3.863 | 0.520 |

## C=CCC[C@@H](C#N)CN

atom x y z Fx Fy Fz
C1 -1.018 -2.668 0.286 0.057 0.032 0.019
C2 -0.397 -1.860 1.145 -0.017 -0.041 -0.039
C3 0.841 -1.076 0.836 0.015 -0.043 0.027
C4 0.650 0.428 1.026 -0.228 -0.064 0.051
C5 -0.468 1.006 0.148 -2.798 -1.321 0.862
C6 -0.592 2.446 0.401 -0.166 -0.210 0.028
N7 -0.651 3.590 0.563 0.014 0.024 0.001
C8 -0.258 0.782 -1.354 -0.215 -0.118 0.062
N9 1.023 1.331 -1.775 0.038 0.029 0.038
H10 -1.908 -3.212 0.565 -0.013 -0.008 0.000
H11 -0.638 -2.816 -0.718 -0.009 -0.001 0.010
H12 -0.806 -1.741 2.143 -0.001 0.007 0.008
H13 1.174 -1.290 -0.180 0.000 0.003 -0.003
H14 1.645 -1.396 1.503 -0.016 0.015 -0.015
H15 0.407 0.638 2.070 0.013 0.001 -0.013
H16 1.580 0.943 0.796 -0.013 0.020 -0.045
H17 -1.610 0.452 0.478 3.347 1.659 -0.984
H18 -1.119 1.199 -1.885 -0.003 0.005 -0.006
H19 -0.253 -0.291 -1.536 0.000 0.010 -0.008
H20 1.006 2.342 -1.716 0.003 0.010 -0.002
H21 1.204 1.099 -2.741 -0.007 -0.011 0.008